A distorted molecule, computed positions (nm) and forces (kJ/mol/nm, ±9). Atoms in the order of the SMILES, hydrogens last

CCCC(Br)=C=O

Energy above the relaxed shape: 95.2 kJ/mol

| atom | x (nm) | y (nm) | z (nm) | Fx (kJ/mol/nm) | Fy (kJ/mol/nm) | Fz (kJ/mol/nm) |
| --- | --- | --- | --- | --- | --- | --- |
| C1 | -0.1436 | 0.0723 | 0.0011 | -3856 | -1316 | 145 |
| C2 | -0.0910 | -0.0556 | -0.0558 | 2147 | 679 | -1067 |
| C3 | 0.0422 | -0.1015 | 0.0125 | -2405 | 2360 | 2194 |
| C4 | 0.1439 | 0.0022 | 0.0085 | 2700 | 1756 | -2240 |
| Br5 | 0.2088 | 0.0389 | -0.1798 | -205 | -12 | 1163 |
| C6 | 0.2124 | 0.0782 | 0.0952 | -4168 | -4823 | -4779 |
| O7 | 0.2489 | 0.1296 | 0.1865 | 2710 | 3414 | 4645 |
| H8 | -0.0818 | 0.1531 | -0.0128 | 1537 | 1706 | 14 |
| H9 | -0.1771 | 0.0582 | 0.1062 | 592 | 295 | -417 |
| H10 | -0.2416 | 0.0981 | -0.0523 | 1215 | -258 | 535 |
| H11 | -0.0657 | -0.0382 | -0.1654 | -391 | -392 | 1153 |
| H12 | -0.1621 | -0.1334 | -0.0486 | -723 | -855 | 14 |
| H13 | 0.0675 | -0.1928 | -0.0238 | 1288 | -2399 | -1226 |
| H14 | 0.0273 | -0.1153 | 0.1209 | -439 | -156 | -136 |